Geometry and vibrations of COC(=O)c1cccc(S(=O)(=O)NCC=O)c1, C10H11NO5S (computed, gas phase, Å, at the energy minimum)

28
C10H11NO5S
C 1.3772 0.9551 4.0056
O 1.1488 0.6413 2.6263
C 1.1240 -0.6710 2.3560
O 1.2682 -1.5276 3.1922
C 0.8939 -0.9458 0.9114
C 0.8052 -2.2748 0.5043
C 0.6020 -2.5842 -0.8353
C 0.4794 -1.5681 -1.7736
C 0.5648 -0.2424 -1.3559
S 0.3393 1.0506 -2.5360
O 0.7636 0.5695 -3.8069
O 0.8548 2.2450 -1.9530
N -1.2826 1.2598 -2.6673
C -2.0171 1.6458 -1.4801
C -2.7540 0.4888 -0.8498
O -2.8022 -0.6087 -1.3470
C 0.7757 0.0827 -0.0222
H 0.5866 0.5358 4.6219
H 2.3332 0.5526 4.3284
H 1.3770 2.0372 4.0596
H 0.9051 -3.0504 1.2496
H 0.5387 -3.6158 -1.1485
H 0.3297 -1.7902 -2.8205
H -1.7019 0.4735 -3.1510
H -1.3415 2.0970 -0.7520
H -2.7562 2.4141 -1.7248
H -3.2823 0.7150 0.0908
H 0.8706 1.1151 0.2778

Harmonic vibrations (cm^-1): 18, 35, 51, 58, 98, 103, 117, 158, 163, 206, 210, 225, 238, 285, 332, 344, 353, 389, 431, 453, 484, 512, 561, 579, 640, 674, 695, 710, 721, 766, 773, 835, 871, 896, 919, 950, 967, 1010, 1015, 1016, 1095, 1106, 1115, 1158, 1160, 1185, 1186, 1207, 1227, 1252, 1297, 1336, 1343, 1348, 1402, 1408, 1452, 1463, 1479, 1486, 1496, 1508, 1514, 1629, 1645, 1783, 1784, 2961, 3036, 3068, 3095, 3152, 3183, 3198, 3210, 3218, 3225, 3533
Zero-point energy: 549 kJ/mol
Entropy at 298.15 K (vibrations below 60 cm^-1 counted as 60): 546.1 J/(mol K)
Rotational constants (GHz): 0.658, 0.277, 0.268